Computed reaction energies (isolated molecules, 298.15 K, from a machine-learned potential, ±0.02 eV):

reaction	heat of reaction (eV)
CC(=O)NC1C2C(C)C12 + hydrogen ([H][H]) -> CC(=O)NCC1CC1C	-2.055
CC(=O)NC1C2C(C)C12 + chlorine (ClCl) -> CC(=O)NC1C2C1C2(C)Cl + hydrogen chloride (Cl)	-1.394
CC(=O)NC1C2C(C)C12 + hydrogen ([H][H]) -> CC(=O)NC1CC(C)C1	-2.213
CC(=O)NC1C2C(C)C12 + hydrogen ([H][H]) -> CCC1CC1NC(C)=O	-2.032